Bond lengths and angles (calculated, isolated molecules, atoms numbered as in the SMILES, hydrogens last):

CC(=O)C/C(=C\C(C)C)C1CC1:

bond: length (Å)
C1-C2: 1.508
C2=O3: 1.210
C2-C4: 1.522
C4-C5: 1.503
C5=C6: 1.336
C6-C7: 1.499
C7-C8: 1.529
C7-C9: 1.527
C5-C10: 1.487
C10-C11: 1.512
C11-C12: 1.505
C12-C10: 1.497
C1-H13: 1.091
C1-H14: 1.085
C1-H15: 1.090
C4-H16: 1.093
C4-H17: 1.093
C6-H18: 1.087
C7-H19: 1.092
C8-H20: 1.092
C8-H21: 1.091
C8-H22: 1.088
C9-H23: 1.090
C9-H24: 1.092
C9-H25: 1.090
C10-H26: 1.084
C11-H27: 1.080
C11-H28: 1.080
C12-H29: 1.079
C12-H30: 1.079

angle: value (degrees)
C1-C2-O3: 121.9
C1-C2-C4: 115.5
O3-C2-C4: 122.6
C2-C4-C5: 114.3
C4-C5-C6: 123.2
C4-C5-C10: 114.1
C6-C5-C10: 122.7
C5-C6-C7: 127.4
C6-C7-C8: 109.6
C6-C7-C9: 110.5
C8-C7-C9: 110.7
C5-C10-C11: 118.9
C5-C10-C12: 122.3
C11-C10-C12: 60.0

CC(=O)C/C(=C\C=O)C1CC1:

bond: length (Å)
C1-C2: 1.502
C2=O3: 1.209
C2-C4: 1.526
C4-C5: 1.500
C5=C6: 1.346
C6-C7: 1.464
C7=O8: 1.218
C5-C9: 1.480
C9-C10: 1.497
C10-C11: 1.503
C11-C9: 1.514
C1-H12: 1.090
C1-H13: 1.085
C1-H14: 1.090
C4-H15: 1.094
C4-H16: 1.089
C6-H17: 1.082
C7-H18: 1.103
C9-H19: 1.083
C10-H20: 1.079
C10-H21: 1.079
C11-H22: 1.079
C11-H23: 1.079

angle: value (degrees)
C1-C2-O3: 122.8
C1-C2-C4: 115.3
O3-C2-C4: 121.9
C2-C4-C5: 112.8
C4-C5-C6: 122.2
C4-C5-C9: 115.6
C6-C5-C9: 122.2
C5-C6-C7: 124.7
C6-C7-O8: 125.6
C5-C9-C10: 122.6
C5-C9-C11: 117.9
C10-C9-C11: 59.9
C9-C10-C11: 60.6
C10-C11-C9: 59.5

CC(=O)C/C(=C/CCl)C1CC1:

bond: length (Å)
C1-C2: 1.507
C2=O3: 1.210
C2-C4: 1.520
C4-C5: 1.500
C5=C6: 1.339
C6-C7: 1.485
C7-Cl8: 1.804
C5-C9: 1.490
C9-C10: 1.508
C10-C11: 1.502
C11-C9: 1.503
C1-H12: 1.091
C1-H13: 1.085
C1-H14: 1.090
C4-H15: 1.094
C4-H16: 1.093
C6-H17: 1.084
C7-H18: 1.083
C7-H19: 1.086
C9-H20: 1.082
C10-H21: 1.081
C10-H22: 1.079
C11-H23: 1.080
C11-H24: 1.080

angle: value (degrees)
C1-C2-O3: 122.0
C1-C2-C4: 115.8
O3-C2-C4: 122.2
C2-C4-C5: 113.5
C4-C5-C6: 120.0
C4-C5-C9: 115.7
C6-C5-C9: 124.3
C5-C6-C7: 125.2
C6-C7-Cl8: 110.8
C5-C9-C10: 118.9
C5-C9-C11: 121.7
C10-C9-C11: 59.9
C9-C10-C11: 59.9
C10-C11-C9: 60.2